Heats of reaction, computed (isolated molecules, 298.15 K, machine-learned potential, ±0.7 kcal/mol):

| reaction | reaction enthalpy (kcal/mol) | Gibbs energy of reaction (kcal/mol) |
| --- | --- | --- |
| NC(=O)c1cc([N+](=O)[O-])c2nc(N)[nH]c2c1 + water (O) → NC(=O)c1ccc2nc(N)[nH]c2c1 + nitric acid (O[N+](=O)[O-]) | 26.6 | 25.3 |
| ammonia (N) + Nc1nc2ccc(C(=O)O)cc2[nH]1 → NC(=O)c1ccc2nc(N)[nH]c2c1 + water (O) | 0.3 | 0.2 |
| N#Cc1cc(CCc2ccccc2)ccc1[N+](=O)[O-] + water (O) → N#Cc1cccc(CCc2ccccc2)c1 + nitric acid (O[N+](=O)[O-]) | 24.3 | 22.6 |
| hydrogen cyanide (C#N) + Cc1cccc(CCc2ccccc2)c1 → N#Cc1cccc(CCc2ccccc2)c1 + methane (C) | -9.4 | -8.1 |
| CCCN + carboxymethylcyclopropane (O=C(O)CC1CC1) → CCCNC(=O)CC1CC1 + water (O) | -7.2 | -5.4 |
| CCCNC(=O)CC(C)C → CCCNC(=O)CC1CC1 + hydrogen ([H][H]) | 38.1 | 30.1 |
| CN=C(CBr)CC(C)Cl → C=CCC(CBr)=NC + hydrogen chloride (Cl) | 17.6 | 6.5 |
| CCCC(CBr)=NC → C=CCC(CBr)=NC + hydrogen ([H][H]) | 29.9 | 21.5 |